Calculated reaction thermochemistry (isolated molecules, 298.15 K, ±0.02 eV)

reaction,ΔH (eV)
NS(=O)(=O)c1nncs1 + ClCl -> NS(=O)(=O)c1nnc(Cl)s1 + Cl,-1.073
NS(=O)(=O)c1nncs1 + O[N+](=O)[O-] -> NS(=O)(=O)c1nnc([N+](=O)[O-])s1 + O,-0.778
CCC1C=CCOO1 + BrBr -> CCC1OOCC(Br)C1Br,-1.293
CCC1C=CCOO1 + Br -> CCC1CC(Br)COO1,-0.822
CCC1C=CCOO1 + ClCl -> CCC1C=CC(Cl)OO1 + Cl,-1.368
CCC1C=CCOO1 + [H][H] -> CCC1CCCOO1,-1.310
C=Cc1cc(C)on1 + O -> Cc1cc(CCO)no1,-0.388
C=Cc1cc(C)on1 + BrBr -> Cc1cc(C(Br)CBr)no1,-1.086
C=Cc1cc(C)on1 + C -> C=C + Cc1cc(C)on1,0.263
C=Cc1cc(C)on1 + [H][H] -> CCc1cc(C)on1,-1.244
N=C(CCl)CCN + ClCl -> N=C(CCN)C(Cl)Cl + Cl,-1.136
N=C(CCl)CCN + C -> CC(=N)CCl + CCN,0.129
N=C(CCl)CCN + ClCl -> N=C(CCl)CC(N)Cl + Cl,-1.546
N=C(CCl)CCN + C -> CCC(=N)CCl + CN,0.248
C1=C(c2ccncc2)C1 + Br -> BrC1CC1c1ccncc1,-1.525
C1=C(c2ccncc2)C1 + O[N+](=O)[O-] -> O=[N+]([O-])c1cc(C2=CC2)ccn1 + O,-1.233
C1=C(c2ccncc2)C1 + Cl -> ClC1(c2ccncc2)CC1,-1.470
C1=C(c2ccncc2)C1 + O[N+](=O)[O-] -> O=[N+]([O-])c1cnccc1C1=CC1 + O,-1.100
CCCCCCCF + ClCl -> CC(Cl)CCCCCF + Cl,-1.405
CCCCCCCF + C -> CCCC + CCCCF,0.105
CCCCCCCF + C -> CCCCC + CCCF,0.102
CCCCCCCF + ClCl -> CCCC(Cl)CCCF + Cl,-1.414
COc1coc(S)n1 + ClCl -> Sc1nc(OCCl)co1 + Cl,-1.309
COc1coc(S)n1 + O[N+](=O)[O-] -> COc1nc(S)oc1[N+](=O)[O-] + O,-1.037
COc1coc(S)n1 + ClCl -> COc1nc(S)oc1Cl + Cl,-1.053
COC(=N)C[N+](=O)[O-] + 3 [H][H] -> COC(=N)CN + 2 O,-4.687
COC(=N)C[N+](=O)[O-] + C -> COC(C)=N + C[N+](=O)[O-],-0.030
COC(=N)C[N+](=O)[O-] + C -> CC[N+](=O)[O-] + COC=N,0.134
COC(=N)C[N+](=O)[O-] + ClCl -> N=C(C[N+](=O)[O-])OCCl + Cl,-1.159
CS(=O)C1CCC=C1S + O -> CS(=O)C1CCCC1(O)S,-0.396
CS(=O)C1CCC=C1S + Cl -> CS(=O)C1CCCC1(S)Cl,-0.396
CS(=O)C1CCC=C1S + [H][H] -> CS(=O)C1CCCC1S,-1.047
CS(=O)C1CCC=C1S + O -> CS(=O)C1CCC(O)C1S,-0.382
COCCCCCSC + C -> CCCCCOC + CSC,0.144
COCCCCCSC + OO -> COCCCCCS(C)=O + O,-2.267
COCCCCCSC + ClCl -> COCCCC(Cl)CSC + Cl,-1.364
COCCCCCSC + C -> CCCCCSC + COC,0.251
CC(C)C=CO + ClCl -> CC(C=CO)CCl + Cl,-1.287
CC(C)C=CO + Cl -> CC(C)C(Cl)CO,-0.575
CC(C)C=CO + C -> CC=CO + CCC,0.172
CC(C)C=CO + Br -> CC(C)CC(O)Br,-0.749
C=C(C)CC=NC + [H][H] -> CN=CCC(C)C,-1.231
C=C(C)CC=NC + O -> CN=CCC(C)(C)O,-0.671
C=C(C)CC=NC + ClCl -> C=C(C)C(Cl)C=NC + Cl,-1.231
C=C(C)CC=NC + Cl -> CN=CCC(C)CCl,-0.567